## Calculated bond lengths and angles (isolated molecules, atoms numbered as in the SMILES, hydrogens last)

### CC(=O)N[C@@H]1CCC=C[C@@H]1OC(C)=O

bond: length (Å)
C1-C2: 1.509
C2=O3: 1.219
C2-N4: 1.359
N4-C5: 1.446
C5-C6: 1.524
C6-C7: 1.523
C7-C8: 1.499
C8=C9: 1.335
C9-C10: 1.498
C10-O11: 1.458
O11-C12: 1.348
C12-C13: 1.500
C12=O14: 1.203
C10-C5: 1.518
C1-H15: 1.088
C1-H16: 1.087
C1-H17: 1.088
N4-H18: 1.004
C5-H19: 1.091
C6-H20: 1.089
C6-H21: 1.092
C7-H22: 1.091
C7-H23: 1.094
C8-H24: 1.083
C9-H25: 1.081
C10-H26: 1.089
C13-H27: 1.084
C13-H28: 1.088
C13-H29: 1.088

angle: value (degrees)
C1-C2-O3: 122.0
C1-C2-N4: 115.7
O3-C2-N4: 122.3
C2-N4-C5: 121.2
N4-C5-C6: 112.9
N4-C5-C10: 109.9
C6-C5-C10: 111.0
C5-C6-C7: 109.7
C6-C7-C8: 111.7
C7-C8-C9: 123.9
C8-C9-C10: 122.6
C9-C10-O11: 110.5
C9-C10-C5: 111.9
O11-C10-C5: 106.3

### O=C(/C=C(\O)c1ccncc1)COC(F)(F)F

bond: length (Å)
O1=C2: 1.239
C2-C3: 1.433
C3=C4: 1.368
C4-O5: 1.322
C4-C6: 1.475
C6:C7: 1.393
C7:C8: 1.389
C8:N9: 1.334
N9:C10: 1.336
C10:C11: 1.387
C2-C12: 1.511
C12-O13: 1.429
O13-C14: 1.341
C14-F15: 1.336
C14-F16: 1.336
C14-F17: 1.319
C11:C6: 1.394
C3-H18: 1.074
O5-H19: 0.994
C7-H20: 1.079
C8-H21: 1.082
C10-H22: 1.082
C11-H23: 1.080
C12-H24: 1.089
C12-H25: 1.090

angle: value (degrees)
O1-C2-C3: 123.6
O1-C2-C12: 115.9
C3-C2-C12: 120.5
C2-C3-C4: 119.6
C3-C4-O5: 122.1
C3-C4-C6: 123.8
O5-C4-C6: 114.1
C4-C6-C7: 119.9
C4-C6-C11: 122.3
C7-C6-C11: 117.8
C6-C7-C8: 118.8
C7-C8-N9: 123.9
C8-N9-C10: 116.8
N9-C10-C11: 123.9

### CC(=O)O/C=C(/C)C(C)(C)C

bond: length (Å)
C1-C2: 1.498
C2=O3: 1.200
C2-O4: 1.359
O4-C5: 1.387
C5=C6: 1.335
C6-C7: 1.504
C6-C8: 1.529
C8-C9: 1.531
C8-C10: 1.533
C8-C11: 1.533
C1-H12: 1.084
C1-H13: 1.088
C1-H14: 1.088
C5-H15: 1.078
C7-H16: 1.090
C7-H17: 1.090
C7-H18: 1.088
C9-H19: 1.090
C9-H20: 1.090
C9-H21: 1.089
C10-H22: 1.087
C10-H23: 1.091
C10-H24: 1.092
C11-H25: 1.091
C11-H26: 1.087
C11-H27: 1.092

angle: value (degrees)
C1-C2-O3: 126.0
C1-C2-O4: 110.0
O3-C2-O4: 124.0
C2-O4-C5: 117.0
O4-C5-C6: 121.8
C5-C6-C7: 116.3
C5-C6-C8: 123.9
C7-C6-C8: 119.9
C6-C8-C9: 111.5
C6-C8-C10: 110.2
C6-C8-C11: 109.9
C9-C8-C10: 107.6
C9-C8-C11: 107.7
C10-C8-C11: 109.9

### CC(=O)O/C=C(\C)C(C)(C)C

bond: length (Å)
C1-C2: 1.498
C2=O3: 1.201
C2-O4: 1.357
O4-C5: 1.390
C5=C6: 1.333
C6-C7: 1.503
C6-C8: 1.521
C8-C9: 1.534
C8-C10: 1.527
C8-C11: 1.532
C1-H12: 1.088
C1-H13: 1.084
C1-H14: 1.088
C5-H15: 1.076
C7-H16: 1.091
C7-H17: 1.086
C7-H18: 1.089
C9-H19: 1.090
C9-H20: 1.091
C9-H21: 1.089
C10-H22: 1.090
C10-H23: 1.090
C10-H24: 1.090
C11-H25: 1.091
C11-H26: 1.091
C11-H27: 1.089

angle: value (degrees)
C1-C2-O3: 125.8
C1-C2-O4: 110.2
O3-C2-O4: 124.1
C2-O4-C5: 116.9
O4-C5-C6: 119.9
C5-C6-C7: 121.0
C5-C6-C8: 120.8
C7-C6-C8: 118.1
C6-C8-C9: 109.4
C6-C8-C10: 112.6
C6-C8-C11: 109.5
C9-C8-C10: 108.1
C9-C8-C11: 108.9
C10-C8-C11: 108.4

### CC(C)(C)[C@@H]1CN[C@@H]2N[C@H]2C1

bond: length (Å)
C1-C2: 1.531
C2-C3: 1.530
C2-C4: 1.531
C2-C5: 1.547
C5-C6: 1.574
C6-N7: 1.505
N7-C8: 1.429
C8-N9: 1.481
N9-C10: 1.485
C10-C11: 1.501
C11-C5: 1.586
C10-C8: 1.457
C1-H12: 1.092
C1-H13: 1.091
C1-H14: 1.089
C3-H15: 1.090
C3-H16: 1.091
C3-H17: 1.090
C4-H18: 1.091
C4-H19: 1.089
C4-H20: 1.092
C5-H21: 1.095
C6-H22: 1.090
C6-H23: 1.088
N7-H24: 1.010
C8-H25: 1.085
N9-H26: 1.015
C10-H27: 1.084
C11-H28: 1.089
C11-H29: 1.089

angle: value (degrees)
C1-C2-C3: 108.6
C1-C2-C4: 107.6
C1-C2-C5: 110.7
C3-C2-C4: 109.0
C3-C2-C5: 112.4
C4-C2-C5: 108.5
C2-C5-C6: 112.1
C2-C5-C11: 112.9
C6-C5-C11: 113.7
C5-C6-N7: 116.4
C6-N7-C8: 104.6
N7-C8-N9: 135.0
N7-C8-C10: 107.4
N9-C8-C10: 60.7